# Bonds broken and formed (calculated, gas phase, 298.15 K, bond dissociation enthalpies in kJ/mol, from a machine-learned potential, ±2 kJ/mol)

CC(C)(C)COCCO + water, O -> OCCOO + neopentane, CC(C)(C)C
Broken: O-C in CC(C)(C)COCCO 367, O-H in water, O 496
Formed: O-O in OCCOO 186, C-H in neopentane, CC(C)(C)C 429
ΔH = 863 - 615 = 248 kJ/mol

CC(C)(C)COCCl + bromine, BrBr -> CC(C)(Br)COCCl + bromomethane, CBr
Broken: C-C in CC(C)(C)COCCl 370, Br-Br in bromine, BrBr 192
Formed: C-Br in CC(C)(Br)COCCl 296, C-Br in bromomethane, CBr 294
ΔH = 562 - 590 = -28 kJ/mol